**Enthalpies of isomers (computed, isolated molecules, 298.15 K)**

C7H12N2O2 (±0.2 kcal/mol):

isomer: relative enthalpy (kcal/mol)
C=C[C@H](N/C=C\OC)C(N)=O: 0.0
C=C[C@H](N/C=C/OC)C(N)=O: 2.1

C7H7N5S (±0.6 kcal/mol):

Cc1snnc1/N=C/n1ccnc1: 0.0
c1cnnc(CCc2nnns2)c1: 22.7
CSc1nnc(C)c2nnncc12: 33.6

C10H16N2O5S2 (±0.8 kcal/mol):

CCc1ccc(OCCS(N)(=O)=O)c(S(N)(=O)=O)c1: 0.0
C[C@]1(S)C[C@](C(=O)S)(C(=O)[N+](=O)[O-])C[C@@H]1[C@H](N)CO: 57.2

C14H18F2N4O2 (±0.3 kcal/mol):

CN[C@H]1C[C@H]2O[C@@H](C(F)F)N[C@H]2[C@H]1C(=O)Nc1ccncc1: 0.0
CN[C@H]1C[C@H]2O[C@H](C(F)F)N[C@H]2[C@H]1C(=O)Nc1ccncc1: 0.0
CN[C@H]1C[C@@H]2O[C@H](C(F)F)N[C@H]2[C@@H]1C(=O)Nc1ccncc1: 15.4
CN[C@H]1C[C@H]2O[C@H](C(F)F)N[C@@H]2[C@@H]1C(=O)Nc1ccncc1: 15.8

C9H16FN (±0.2 kcal/mol):

F[C@H]1NCC[C@@H]2CCCC[C@H]21: 0.0
F[C@H]1NCC[C@H]2CCCC[C@@H]21: 3.6
F[C@H]1NCC[C@H]2CCCC[C@H]21: 7.0
F[C@H]1NCC[C@@H]2CCCC[C@@H]21: 7.1

C2H6F3NOSi (±0.4 kcal/mol):

NC[SiH2]OC(F)(F)F: 0.0
N[SiH2]COC(F)(F)F: 10.8

C9H9NO2S (±0.6 kcal/mol):

CS(=O)(=O)c1cccc2cc[nH]c12: 0.0
CS(=O)(=O)c1ccc2cc[nH]c2c1: 2.6
CS(=O)(=O)c1cc2ccccc2[nH]1: 4.7
C[S@](=O)c1ccc(-c2ccco2)[nH]1: 35.2

C8H13NSi (±0.2 kcal/mol):

C[Si](C)(C)/C=C/C=C\C#N: 0.0
C[Si](C)(C)/C=C/C=C/C#N: 0.4
C[Si](C)(C)/C=C\C=C\C#N: 1.2
C[Si](C)(C)/C=C\C=C/C#N: 1.2